Computed isomers (gas phase, 298.15 K)

**C7H12O3 (±0.8 kJ/mol)**

isomer: enthalpy above the lowest of these (kJ/mol)
OC[C@H](C[C@H]1CO1)[C@@H]1CO1: 0.0
OC[C@H](C[C@H]1CO1)[C@H]1CO1: 1.7
OC[C@H](C[C@@H]1CO1)[C@H]1CO1: 4.5
OC[C@H](C[C@@H]1CO1)[C@@H]1CO1: 5.3

**C10H16O2 (±0.9 kJ/mol)**

COC(=O)[C@H]1C[C@@H]2CCCC[C@@H]21: 0.0
COC(=O)[C@H]1C[C@H]2CCCC[C@H]21: 1.8
COC(=O)[C@H]1C[C@H]2CCCC[C@@H]21: 21.4
COC(=O)[C@H]1C[C@@H]2CCCC[C@H]21: 24.7

**C16H24N2OS (±4 kJ/mol)**

O=C(N[C@H]1CCCc2cscc2C1)[C@@H]1CCCNCC1: 0.0
O=C(CCc1nncs1)[C@]12CCCCC[C@H]1CCCC2: 63.1
CC(=O)N(C)C1([C@H](C)[C@H]2CCCc3sncc32)CCC1: 68.5
c1cncc(CS[C@H]2NCC[C@H]3CCOCCC[C@H]32)c1: 95.6
NN[C@H]1CC[C@H]2CCO[C@@]2(CCCc2ccccc2)S1: 120.7
Cc1cc(CO[C@H]2CCSC[C@H]3CCCC[C@@H]32)cnn1: 144.9

**C10H9ClF2N6O (±1.3 kJ/mol)**

C[C@]1(Cl)[C@H](C(=O)Nc2[nH]nc3cnnnc23)[C@H]1C(F)F: 0.0
C[C@@]1(Cl)[C@@H](C(=O)Nc2[nH]nc3cnnnc23)[C@H]1C(F)F: 6.6
C[C@]1(Cl)[C@@H](C(=O)Nc2[nH]nc3cnnnc23)[C@@H]1C(F)F: 6.8
C[C@]1(Cl)[C@@H](C(=O)Nc2[nH]nc3cnnnc23)[C@H]1C(F)F: 10.6

**C11H19F2NO4S2 (±1.3 kJ/mol)**

C[C@]1(NO)CC[C@H]2[C@@H](OCS[C@H]2S(C)(=O)=O)[C@@H]1C(F)F: 0.0
C[C@]1(NO)CC[C@@H]2[C@H](OCS[C@@H]2S(C)(=O)=O)[C@@H]1C(F)F: 4.9
C[C@]1(NO)CC[C@@H]2[C@H](OCS[C@H]2S(C)(=O)=O)[C@H]1C(F)F: 7.7
C[C@]1(NO)CC[C@@H]2[C@H](OCS[C@@H]2S(C)(=O)=O)[C@H]1C(F)F: 24.1

**C6H8ClNO (±0.8 kJ/mol)**

N#CC/C=C/OCCCl: 0.0
N#CC/C=C\OCCCl: 3.3

**C9H8ClNO3 (±1 kJ/mol)**

O=C(CO)O/N=C/c1ccc(Cl)cc1: 0.0
O=C(CO)O/N=C\c1ccc(Cl)cc1: 8.6

**C6H11NO4 (±2 kJ/mol)**

CC(=O)NCOC(=O)CCO: 0.0
CC(=O)OCOC(=O)CCN: 23.3
CN(C)COC(=O)CC(=O)O: 31.9
COCOC(=O)CNC(C)=O: 49.3
COCC(=O)OCNC(C)=O: 61.5